# Acidities, calculated (isolated molecules, 298.15 K, from a machine-learned potential, ±2 kJ/mol)

## NCc1cocn1

ion formed: atom; deprotonation enthalpy (kJ/mol)
[NH-]Cc1cocn1: N; 1647.8

## C#CN1CC(C#N)CC1=O

C#CN1CC(C#N)[CH-]C1=O: C; 1470.5
C#CN1C[C-](C#N)CC1=O: C; 1493.2
[C-]#CN1CC(C#N)CC1=O: C; 1524.5